**Electron affinities of radicals (calculated, gas phase, 298.15 K, machine-learned potential, ±0.02 eV)**

| radical | anion | electron affinity (eV) |
| --- | --- | --- |
| N#Cc1cccc([NH])n1 | N#Cc1cccc([NH-])n1 | 2.684 |
| Fc1cccc([S])n1 | Fc1cccc([S-])n1 | 2.838 |
| N#Cc1cccc([O])n1 | N#Cc1cccc([O-])n1 | 3.427 |